Conformers of NNc1cncc2c1C[C@@H]1CCS[C@@H]1C2 (calculated, gas phase, atoms numbered as in the SMILES, hydrogens last, ±0.4 kJ/mol)

conformer: shape, ΔE (kJ/mol)
- 1: H16-N1-N2-C3 83°; N1-N2-C3-C4 -18°, 0.00
- 2: H16-N1-N2-C3 35°; N1-N2-C3-C4 19°, 0.81
- 3: H16-N1-N2-C3 27°; N1-N2-C3-C4 -110°, 6.26
- 4: H16-N1-N2-C3 91°; N1-N2-C3-C4 13°, 6.73
- 5: H16-N1-N2-C3 -150°; N1-N2-C3-C4 20°, 7.73